Computed molecules in contact (gas phase, best geometry found, against the relaxed molecules far apart, ±0.4 kJ/mol)

pair: interaction energy (kJ/mol); closest contact
C#N with CP: -14; H···P 2.77 Å
O/C=C/C1CC1 with c1ccsc1: -16; H···C 2.49 Å
COC(C)(C)O with S: -16; O···H 2.12 Å
CN(C)C with N#Cc1ccccc1: -22; N···H 2.35 Å
c1ccsc1 with ClC(Cl)Cl: -22; C···H 2.64 Å
C[C@@H](Br)CCO with CCl: -13; O···H 2.39 Å